## Computed enthalpies of homolysis (gas phase, 298.15 K, ±0.02 eV)

### NCCC(CO)Oc1ccccc1

bond	radicals formed	enthalpy of homolysis (eV)
C-N	[NH2] (amino radical) + [CH2]CC(CO)Oc1ccccc1	3.770
C-C	[CH2]N + [CH2]C(CO)Oc1ccccc1	3.637
C-C	[CH2]CN + OC[CH]Oc1ccccc1	3.889
C-C	NCC[CH]Oc1ccccc1 + [CH2]O	3.743
C-O	[CH2]C(CCN)Oc1ccccc1 + [OH] (hydroxyl radical)	4.227
C-O	NCC[CH]CO + [O]c1ccccc1 (phenoxy radical)	2.954
C-O	NCCC([O])CO + [c]1ccccc1 (phenyl radical)	4.403
N-H	[NH]CCC(CO)Oc1ccccc1 + [H] (hydrogen atom)	4.344
C-H	N[CH]CC(CO)Oc1ccccc1 + [H] (hydrogen atom)	4.027
C-H	NC[CH]C(CO)Oc1ccccc1 + [H] (hydrogen atom)	4.327
C-H	NCC[C](CO)Oc1ccccc1 + [H] (hydrogen atom)	4.126
C-H	NCCC([CH]O)Oc1ccccc1 + [H] (hydrogen atom)	4.083
O-H	NCCC(C[O])Oc1ccccc1 + [H] (hydrogen atom)	4.694
C-H	NCCC(CO)Oc1[c]cccc1 + [H] (hydrogen atom)	4.965
C-H	NCCC(CO)Oc1c[c]ccc1 + [H] (hydrogen atom)	4.876
C-H	NCCC(CO)Oc1cc[c]cc1 + [H] (hydrogen atom)	4.927

### NCCC(CO)c1ccc(C(F)(F)F)cc1

bond	radicals formed	enthalpy of homolysis (eV)
C-N	[NH2] (amino radical) + [CH2]CC(CO)c1ccc(C(F)(F)F)cc1	3.804
C-C	[CH2]N + [CH2]C(CO)c1ccc(C(F)(F)F)cc1	3.651
C-C	[CH2]CN + OC[CH]c1ccc(C(F)(F)F)cc1	3.508
C-C	NCC[CH]c1ccc(C(F)(F)F)cc1 + [CH2]O	3.317
C-O	[CH2]C(CCN)c1ccc(C(F)(F)F)cc1 + [OH] (hydroxyl radical)	4.161
C-C	NCC[CH]CO + FC(F)(F)c1cc[c]cc1	4.447
C-C	NCCC(CO)c1cc[c]cc1 + F[C](F)F	4.819
C-F	NCCC(CO)c1ccc([C](F)F)cc1 + [F] (fluorine atom)	5.206
N-H	[NH]CCC(CO)c1ccc(C(F)(F)F)cc1 + [H] (hydrogen atom)	4.389
C-H	N[CH]CC(CO)c1ccc(C(F)(F)F)cc1 + [H] (hydrogen atom)	4.054
C-H	NC[CH]C(CO)c1ccc(C(F)(F)F)cc1 + [H] (hydrogen atom)	4.261
C-H	NCC[C](CO)c1ccc(C(F)(F)F)cc1 + [H] (hydrogen atom)	3.747
C-H	NCCC([CH]O)c1ccc(C(F)(F)F)cc1 + [H] (hydrogen atom)	4.035
O-H	NCCC(C[O])c1ccc(C(F)(F)F)cc1 + [H] (hydrogen atom)	4.648
C-H	NCCC(CO)c1[c]cc(C(F)(F)F)cc1 + [H] (hydrogen atom)	4.910
C-H	NCCC(CO)c1c[c]c(C(F)(F)F)cc1 + [H] (hydrogen atom)	4.939

### NCCC(CO)c1ccc(F)cc1

bond	radicals formed	enthalpy of homolysis (eV)
C-N	[NH2] (amino radical) + [CH2]CC(CO)c1ccc(F)cc1	3.733
C-C	[CH2]N + [CH2]C(CO)c1ccc(F)cc1	3.570
C-C	[CH2]CN + OC[CH]c1ccc(F)cc1	3.457
C-C	NCC[CH]c1ccc(F)cc1 + [CH2]O	3.262
C-O	[CH2]C(CCN)c1ccc(F)cc1 + [OH] (hydroxyl radical)	4.101
C-C	NCC[CH]CO + Fc1cc[c]cc1	4.381
C-F	NCCC(CO)c1cc[c]cc1 + [F] (fluorine atom)	5.426
N-H	[NH]CCC(CO)c1ccc(F)cc1 + [H] (hydrogen atom)	4.320
C-H	N[CH]CC(CO)c1ccc(F)cc1 + [H] (hydrogen atom)	3.960
C-H	NC[CH]C(CO)c1ccc(F)cc1 + [H] (hydrogen atom)	4.245
C-H	NCC[C](CO)c1ccc(F)cc1 + [H] (hydrogen atom)	3.742
C-H	NCCC([CH]O)c1ccc(F)cc1 + [H] (hydrogen atom)	3.973
O-H	NCCC(C[O])c1ccc(F)cc1 + [H] (hydrogen atom)	4.582
C-H	NCCC(CO)c1[c]cc(F)cc1 + [H] (hydrogen atom)	4.825
C-H	NCCC(CO)c1c[c]c(F)cc1 + [H] (hydrogen atom)	4.987